**Computed tautomers (gas phase, 298.15 K, ±0.3 to 0.7 kcal/mol)**

| tautomer A | tautomer B | ΔH (A to B) (kcal/mol) | ΔG (A to B) (kcal/mol) | B at equilibrium (%) |
| --- | --- | --- | --- | --- |
| NC(=O)c1cccc(NC(=O)CCO)c1 | N=C(O)c1cccc(NC(O)=CCO)c1 | 34.2 | 34.5 | <1 |
| NC(=O)c1cccc(NC(=O)CCO)c1 | N=C(O)c1cccc(NC(=O)CCO)c1 | 11.7 | 12.0 | <1 |
| NC(=O)c1cccc(NC(=O)CCO)c1 | N=C(O)c1cccc(N=C(O)CCO)c1 | 22.5 | 22.9 | <1 |
| NC(=O)c1cccc(NC(=O)CCO)c1 | NC(=O)c1cccc(N=C(O)CCO)c1 | 11.0 | 11.1 | <1 |
| CSCN(C)C(=O)CS(C)(=O)=O | CSCN(C)C(O)=CS(C)(=O)=O | 12.7 | 13.3 | <1 |
| NCC(CC1CC1)[N+](=O)[O-] | NCC(CC1CC1)=[N+]([O-])O | 12.2 | 11.5 | <1 |
| CC(=O)OC(CC#N)Cc1ccccc1 | C=C(O)OC(CC#N)Cc1ccccc1 | 27.1 | 27.9 | <1 |
| CC(=O)OCC#CCN | C=C(O)OCC#CCN | 26.1 | 26.8 | <1 |
| NC(=O)N[N+](=O)[O-] | NC(O)=N[N+](=O)[O-] | 5.1 | 5.5 | <1 |
| NC(=O)N[N+](=O)[O-] | N=C(O)N[N+](=O)[O-] | 16.2 | 16.8 | <1 |
| CC(C)C(N)C(=O)OCCN | CC(C)C(=N)C(O)OCCN | 18.6 | 19.4 | <1 |
| CC(C)C(N)C(=O)OCCN | CC(C)C(N)=C(O)OCCN | 23.4 | 24.4 | <1 |
| CC(C)C(N)C(=O)OCCN | CC(C)=C(N)C(O)OCCN | 21.9 | 21.5 | <1 |
| CC(=O)OCC(=O)c1cccc(C(C)(C)C)c1 | C=C(O)OC=C(O)c1cccc(C(C)(C)C)c1 | 35.0 | 35.2 | <1 |
| CC(=O)OCC(=O)c1cccc(C(C)(C)C)c1 | C=C(O)OCC(=O)c1cccc(C(C)(C)C)c1 | 27.2 | 27.7 | <1 |
| CC(=O)OCC(=O)c1cccc(C(C)(C)C)c1 | CC(=O)OC=C(O)c1cccc(C(C)(C)C)c1 | 9.4 | 8.9 | <1 |
| COC(=O)CN(C)C=CS | COC(O)=CN(C)C=CS | 23.2 | 23.4 | <1 |
| COC(=O)CN(C)C=CS | COC(O)=CN(C)CC=S | 29.5 | 29.5 | <1 |
| COC(=O)CN(C)C=CS | COC(=O)CN(C)CC=S | 7.0 | 7.1 | <1 |
| CC(=O)NCC(=O)NC[N+](=O)[O-] | CC(O)=NCC(=O)NC[N+](=O)[O-] | 14.1 | 13.3 | <1 |
| CC(=O)NCC(=O)NC[N+](=O)[O-] | C=C(O)NC=C(O)NC=[N+]([O-])O | 59.0 | 58.4 | <1 |
| CC(=O)NCC(=O)NC[N+](=O)[O-] | CC(=O)NC=C(O)NC=[N+]([O-])O | 32.5 | 32.1 | <1 |
| CC(=O)NCC(=O)NC[N+](=O)[O-] | CC(=O)NCC(O)=NC[N+](=O)[O-] | 14.3 | 14.0 | <1 |
| O=C(O)Cc1cccc(OO)c1 | OOc1cccc(C=C(O)O)c1 | 20.9 | 20.9 | <1 |